Reaction enthalpies from bond strengths, computed (gas phase, 298.15 K, bond dissociation enthalpies in kJ/mol, from a machine-learned potential, ±2 kJ/mol)

COC(=O)c1ccc(C#N)nn1 + N → N#Cc1ccc(C(N)=O)nn1 + CO
Broken: C-O in COC(=O)c1ccc(C#N)nn1 427, N-H in N 449
Formed: C-N in N#Cc1ccc(C(N)=O)nn1 449, O-H in CO 438
ΔH = 876 - 887 = -11 kJ/mol